**Isomers (computed, isolated molecules, 298.15 K)**

C3H7NO3 (±0.17 kcal/mol):

isomer                  enthalpy above the lowest of these (kcal/mol)
N[C@@H](O)[C@H](O)C=O   0.0
N[C@@H](O)[C@@H](O)C=O  0.1

C7H14N2O2S (±0.5 kcal/mol):

isomer                            enthalpy above the lowest of these (kcal/mol)
C=C[C@@H]1C[C@H](S(C)(=O)=O)NCN1  27.8
CO[C@@]12CSCC[C@@H]1[C@H](O)NN2   32.2
CO[C@@H]1N[C@H](NC(C)=O)CCS1      0.4
CO[C@@]1(NC(C)=O)C[C@H](N)CS1     0.0

C12H20OS3 (±0.3 kcal/mol):

isomer                                       enthalpy above the lowest of these (kcal/mol)
C1C[C@@H]2C[C@@H](SC[C@H]3CCSO3)C[C@@H]2CS1  1.0
C1C[C@@H]2C[C@H](SC[C@@H]3CCSO3)C[C@H]2CS1   0.5
C1C[C@@H]2C[C@@H](SC[C@H]3CCSO3)C[C@H]2CS1   0.0
C1C[C@@H]2C[C@@H](SC[C@@H]3CCSO3)C[C@H]2CS1  0.1